Tautomeric equilibria (computed, isolated molecules, 298.15 K, ±0.5 kcal/mol)

{"tautomer_a": "CCc1cc2ccc(C(=N)O)cc2o1", "tautomer_b": "CCc1cc2ccc(C(N)=O)cc2o1", "delta_h_a_to_b_kcal_per_mol": -11.3, "delta_g_a_to_b_kcal_per_mol": -11.5}
{"tautomer_a": "CCc1cc2c(o1)CC(=O)C=C2", "tautomer_b": "CCc1cc2ccc(O)cc2o1", "delta_h_a_to_b_kcal_per_mol": -13.9, "delta_g_a_to_b_kcal_per_mol": -13.2}
{"tautomer_a": "CCc1cc2c(o1)CC(=S)C=C2", "tautomer_b": "CCc1cc2ccc(S)cc2o1", "delta_h_a_to_b_kcal_per_mol": -21.5, "delta_g_a_to_b_kcal_per_mol": -21.9}